**Calculated bond dissociation enthalpies (isolated molecules, 298.15 K, some bonds left out, machine-learned potential, ±0.5 kcal/mol)**

**CC(=O)C1CCN(F)CC1**

{"bond": "C-C", "radicals_formed": "methyl radical ([CH3]) + O=[C]C1CCN(F)CC1", "bond_dissociation_enthalpy_kcal_per_mol": 83.4}
{"bond": "C-C", "radicals_formed": "acetyl radical (C[C]=O) + FN1CC[CH]CC1", "bond_dissociation_enthalpy_kcal_per_mol": 80.9}
{"bond": "F-N", "radicals_formed": "CC(=O)C1CC[N]CC1 + fluorine atom ([F])", "bond_dissociation_enthalpy_kcal_per_mol": 71.4}
{"bond": "C-H", "radicals_formed": "[CH2]C(=O)C1CCN(F)CC1 + hydrogen atom ([H])", "bond_dissociation_enthalpy_kcal_per_mol": 95.1}
{"bond": "C-H", "radicals_formed": "CC(=O)[C]1CCN(F)CC1 + hydrogen atom ([H])", "bond_dissociation_enthalpy_kcal_per_mol": 88.4}
{"bond": "C-H", "radicals_formed": "CC(=O)C1[CH]CN(F)CC1 + hydrogen atom ([H])", "bond_dissociation_enthalpy_kcal_per_mol": 99.4}

**O=CC(O)C(O)c1ccc(F)cc1**

{"bond": "C-C", "radicals_formed": "formyl radical ([CH]=O) + O[CH]C(O)c1ccc(F)cc1", "bond_dissociation_enthalpy_kcal_per_mol": 82.1}
{"bond": "C-O", "radicals_formed": "O=C[CH]C(O)c1ccc(F)cc1 + hydroxyl radical ([OH])", "bond_dissociation_enthalpy_kcal_per_mol": 90.1}
{"bond": "C-C", "radicals_formed": "O=C[CH]O + O[CH]c1ccc(F)cc1", "bond_dissociation_enthalpy_kcal_per_mol": 57.9}
{"bond": "C-O", "radicals_formed": "O=CC(O)[CH]c1ccc(F)cc1 + hydroxyl radical ([OH])", "bond_dissociation_enthalpy_kcal_per_mol": 86.3}
{"bond": "C-C", "radicals_formed": "O=CC(O)[CH]O + Fc1cc[c]cc1", "bond_dissociation_enthalpy_kcal_per_mol": 99.7}
{"bond": "C-F", "radicals_formed": "O=CC(O)C(O)c1cc[c]cc1 + fluorine atom ([F])", "bond_dissociation_enthalpy_kcal_per_mol": 126.6}
{"bond": "C-H", "radicals_formed": "O=[C]C(O)C(O)c1ccc(F)cc1 + hydrogen atom ([H])", "bond_dissociation_enthalpy_kcal_per_mol": 92.5}
{"bond": "C-H", "radicals_formed": "O=C[C](O)C(O)c1ccc(F)cc1 + hydrogen atom ([H])", "bond_dissociation_enthalpy_kcal_per_mol": 83.3}
{"bond": "O-H", "radicals_formed": "[O]C(C=O)C(O)c1ccc(F)cc1 + hydrogen atom ([H])", "bond_dissociation_enthalpy_kcal_per_mol": 109.9}
{"bond": "C-H", "radicals_formed": "O=CC(O)[C](O)c1ccc(F)cc1 + hydrogen atom ([H])", "bond_dissociation_enthalpy_kcal_per_mol": 83.5}
{"bond": "O-H", "radicals_formed": "[O]C(c1ccc(F)cc1)C(O)C=O + hydrogen atom ([H])", "bond_dissociation_enthalpy_kcal_per_mol": 107.9}
{"bond": "C-H", "radicals_formed": "O=CC(O)C(O)c1[c]cc(F)cc1 + hydrogen atom ([H])", "bond_dissociation_enthalpy_kcal_per_mol": 112.5}
{"bond": "C-H", "radicals_formed": "O=CC(O)C(O)c1c[c]c(F)cc1 + hydrogen atom ([H])", "bond_dissociation_enthalpy_kcal_per_mol": 115.4}

**CC(=O)OCOC(=O)c1cccc(Cl)c1**

{"bond": "C-C", "radicals_formed": "methyl radical ([CH3]) + O=[C]OCOC(=O)c1cccc(Cl)c1", "bond_dissociation_enthalpy_kcal_per_mol": 94.9}
{"bond": "C-O", "radicals_formed": "acetyl radical (C[C]=O) + [O]COC(=O)c1cccc(Cl)c1", "bond_dissociation_enthalpy_kcal_per_mol": 96.7}
{"bond": "C-O", "radicals_formed": "CC([O])=O + [CH2]OC(=O)c1cccc(Cl)c1", "bond_dissociation_enthalpy_kcal_per_mol": 89.6}
{"bond": "C-O", "radicals_formed": "[CH2]OC(C)=O + [O]C(=O)c1cccc(Cl)c1", "bond_dissociation_enthalpy_kcal_per_mol": 90.7}
{"bond": "C-O", "radicals_formed": "CC(=O)OC[O] + O=[C]c1cccc(Cl)c1", "bond_dissociation_enthalpy_kcal_per_mol": 97.3}
{"bond": "C-C", "radicals_formed": "CC(=O)OCO[C]=O + Clc1c[c]ccc1", "bond_dissociation_enthalpy_kcal_per_mol": 107.6}
{"bond": "C-Cl", "radicals_formed": "CC(=O)OCOC(=O)c1c[c]ccc1 + chlorine atom ([Cl])", "bond_dissociation_enthalpy_kcal_per_mol": 96.6}
{"bond": "C-H", "radicals_formed": "[CH2]C(=O)OCOC(=O)c1cccc(Cl)c1 + hydrogen atom ([H])", "bond_dissociation_enthalpy_kcal_per_mol": 98.5}
{"bond": "C-H", "radicals_formed": "CC(=O)O[CH]OC(=O)c1cccc(Cl)c1 + hydrogen atom ([H])", "bond_dissociation_enthalpy_kcal_per_mol": 100.7}
{"bond": "C-H", "radicals_formed": "CC(=O)OCOC(=O)c1[c]ccc(Cl)c1 + hydrogen atom ([H])", "bond_dissociation_enthalpy_kcal_per_mol": 114.8}
{"bond": "C-H", "radicals_formed": "CC(=O)OCOC(=O)c1c[c]cc(Cl)c1 + hydrogen atom ([H])", "bond_dissociation_enthalpy_kcal_per_mol": 113.3}
{"bond": "C-H", "radicals_formed": "CC(=O)OCOC(=O)c1cc[c]c(Cl)c1 + hydrogen atom ([H])", "bond_dissociation_enthalpy_kcal_per_mol": 114.6}
{"bond": "C-H", "radicals_formed": "CC(=O)OCOC(=O)c1[c]c(Cl)ccc1 + hydrogen atom ([H])", "bond_dissociation_enthalpy_kcal_per_mol": 115.9}

**CCc1ncccc1C1CC1**

{"bond": "C-C", "radicals_formed": "methyl radical ([CH3]) + [CH2]c1ncccc1C1CC1", "bond_dissociation_enthalpy_kcal_per_mol": 78.4}
{"bond": "C-C", "radicals_formed": "ethyl radical ([CH2]C) + [c]1ncccc1C1CC1", "bond_dissociation_enthalpy_kcal_per_mol": 96.5}
{"bond": "C-C", "radicals_formed": "CCc1[c]cccn1 + [CH]1CC1", "bond_dissociation_enthalpy_kcal_per_mol": 111.6}
{"bond": "C-H", "radicals_formed": "[CH2]Cc1ncccc1C1CC1 + hydrogen atom ([H])", "bond_dissociation_enthalpy_kcal_per_mol": 101.7}
{"bond": "C-H", "radicals_formed": "C[CH]c1ncccc1C1CC1 + hydrogen atom ([H])", "bond_dissociation_enthalpy_kcal_per_mol": 87.3}
{"bond": "C-H", "radicals_formed": "CCc1n[c]ccc1C1CC1 + hydrogen atom ([H])", "bond_dissociation_enthalpy_kcal_per_mol": 107.2}
{"bond": "C-H", "radicals_formed": "CCc1nc[c]cc1C1CC1 + hydrogen atom ([H])", "bond_dissociation_enthalpy_kcal_per_mol": 113.1}
{"bond": "C-H", "radicals_formed": "CCc1ncc[c]c1C1CC1 + hydrogen atom ([H])", "bond_dissociation_enthalpy_kcal_per_mol": 111.3}
{"bond": "C-H", "radicals_formed": "CCc1ncccc1[C]1CC1 + hydrogen atom ([H])", "bond_dissociation_enthalpy_kcal_per_mol": 96.8}
{"bond": "C-H", "radicals_formed": "CCc1ncccc1C1[CH]C1 + hydrogen atom ([H])", "bond_dissociation_enthalpy_kcal_per_mol": 108.5}

**CC(C)C1COCO1**

{"bond": "C-C", "radicals_formed": "methyl radical ([CH3]) + C[CH]C1COCO1", "bond_dissociation_enthalpy_kcal_per_mol": 89.7}
{"bond": "C-C", "radicals_formed": "isopropyl radical (C[CH]C) + [CH]1COCO1", "bond_dissociation_enthalpy_kcal_per_mol": 86.0}
{"bond": "C-H", "radicals_formed": "[CH2]C(C)C1COCO1 + hydrogen atom ([H])", "bond_dissociation_enthalpy_kcal_per_mol": 102.1}
{"bond": "C-H", "radicals_formed": "C[C](C)C1COCO1 + hydrogen atom ([H])", "bond_dissociation_enthalpy_kcal_per_mol": 97.8}
{"bond": "C-H", "radicals_formed": "CC(C)[C]1COCO1 + hydrogen atom ([H])", "bond_dissociation_enthalpy_kcal_per_mol": 94.8}
{"bond": "C-H", "radicals_formed": "CC(C)C1[CH]OCO1 + hydrogen atom ([H])", "bond_dissociation_enthalpy_kcal_per_mol": 95.2}
{"bond": "C-H", "radicals_formed": "CC(C)C1CO[CH]O1 + hydrogen atom ([H])", "bond_dissociation_enthalpy_kcal_per_mol": 93.5}

**O=C(CO)OCc1ccccc1**

{"bond": "C-C", "radicals_formed": "O=[C]OCc1ccccc1 + [CH2]O", "bond_dissociation_enthalpy_kcal_per_mol": 90.7}
{"bond": "C-O", "radicals_formed": "[CH2]C(=O)OCc1ccccc1 + hydroxyl radical ([OH])", "bond_dissociation_enthalpy_kcal_per_mol": 91.1}
{"bond": "C-O", "radicals_formed": "O=[C]CO + [O]Cc1ccccc1", "bond_dissociation_enthalpy_kcal_per_mol": 101.7}
{"bond": "C-O", "radicals_formed": "[O]C(=O)CO + benzyl radical ([CH2]c1ccccc1)", "bond_dissociation_enthalpy_kcal_per_mol": 79.8}
{"bond": "C-C", "radicals_formed": "[CH2]OC(=O)CO + phenyl radical ([c]1ccccc1)", "bond_dissociation_enthalpy_kcal_per_mol": 102.5}
{"bond": "C-H", "radicals_formed": "O=C([CH]O)OCc1ccccc1 + hydrogen atom ([H])", "bond_dissociation_enthalpy_kcal_per_mol": 84.8}
{"bond": "O-H", "radicals_formed": "[O]CC(=O)OCc1ccccc1 + hydrogen atom ([H])", "bond_dissociation_enthalpy_kcal_per_mol": 109.7}
{"bond": "C-H", "radicals_formed": "O=C(CO)O[CH]c1ccccc1 + hydrogen atom ([H])", "bond_dissociation_enthalpy_kcal_per_mol": 89.6}
{"bond": "C-H", "radicals_formed": "O=C(CO)OCc1[c]cccc1 + hydrogen atom ([H])", "bond_dissociation_enthalpy_kcal_per_mol": 112.9}
{"bond": "C-H", "radicals_formed": "O=C(CO)OCc1c[c]ccc1 + hydrogen atom ([H])", "bond_dissociation_enthalpy_kcal_per_mol": 112.8}
{"bond": "C-H", "radicals_formed": "O=C(CO)OCc1cc[c]cc1 + hydrogen atom ([H])", "bond_dissociation_enthalpy_kcal_per_mol": 112.9}

**NCCNCC(=O)O**

{"bond": "C-N", "radicals_formed": "amino radical ([NH2]) + [CH2]CNCC(=O)O", "bond_dissociation_enthalpy_kcal_per_mol": 87.6}
{"bond": "C-C", "radicals_formed": "[CH2]N + [CH2]NCC(=O)O", "bond_dissociation_enthalpy_kcal_per_mol": 77.2}
{"bond": "C-N", "radicals_formed": "[CH2]CN + [NH]CC(=O)O", "bond_dissociation_enthalpy_kcal_per_mol": 85.4}
{"bond": "C-N", "radicals_formed": "[NH]CCN + [CH2]C(=O)O", "bond_dissociation_enthalpy_kcal_per_mol": 79.6}
{"bond": "C-C", "radicals_formed": "[CH2]NCCN + O=[C]O", "bond_dissociation_enthalpy_kcal_per_mol": 85.5}
{"bond": "C-O", "radicals_formed": "NCCNC[C]=O + hydroxyl radical ([OH])", "bond_dissociation_enthalpy_kcal_per_mol": 108.8}
{"bond": "N-H", "radicals_formed": "[NH]CCNCC(=O)O + hydrogen atom ([H])", "bond_dissociation_enthalpy_kcal_per_mol": 100.2}
{"bond": "C-H", "radicals_formed": "N[CH]CNCC(=O)O + hydrogen atom ([H])", "bond_dissociation_enthalpy_kcal_per_mol": 92.0}
{"bond": "C-H", "radicals_formed": "NC[CH]NCC(=O)O + hydrogen atom ([H])", "bond_dissociation_enthalpy_kcal_per_mol": 92.4}
{"bond": "N-H", "radicals_formed": "NCC[N]CC(=O)O + hydrogen atom ([H])", "bond_dissociation_enthalpy_kcal_per_mol": 96.5}
{"bond": "C-H", "radicals_formed": "NCCN[CH]C(=O)O + hydrogen atom ([H])", "bond_dissociation_enthalpy_kcal_per_mol": 81.0}

**CC(CN)[Si](C)(C)C**

{"bond": "C-C", "radicals_formed": "methyl radical ([CH3]) + C[Si](C)(C)[CH]CN", "bond_dissociation_enthalpy_kcal_per_mol": 84.4}
{"bond": "C-C", "radicals_formed": "C[CH][Si](C)(C)C + [CH2]N", "bond_dissociation_enthalpy_kcal_per_mol": 77.5}
{"bond": "C-N", "radicals_formed": "[CH2]C(C)[Si](C)(C)C + amino radical ([NH2])", "bond_dissociation_enthalpy_kcal_per_mol": 83.0}
{"bond": "C-Si", "radicals_formed": "C[CH]CN + C[Si](C)C", "bond_dissociation_enthalpy_kcal_per_mol": 87.0}
{"bond": "C-Si", "radicals_formed": "CC(CN)[Si](C)C + methyl radical ([CH3])", "bond_dissociation_enthalpy_kcal_per_mol": 92.4}
{"bond": "C-H", "radicals_formed": "[CH2]C(CN)[Si](C)(C)C + hydrogen atom ([H])", "bond_dissociation_enthalpy_kcal_per_mol": 98.4}
{"bond": "C-H", "radicals_formed": "C[C](CN)[Si](C)(C)C + hydrogen atom ([H])", "bond_dissociation_enthalpy_kcal_per_mol": 95.1}
{"bond": "C-H", "radicals_formed": "CC([CH]N)[Si](C)(C)C + hydrogen atom ([H])", "bond_dissociation_enthalpy_kcal_per_mol": 90.8}
{"bond": "N-H", "radicals_formed": "CC(C[NH])[Si](C)(C)C + hydrogen atom ([H])", "bond_dissociation_enthalpy_kcal_per_mol": 99.3}
{"bond": "C-H", "radicals_formed": "[CH2][Si](C)(C)C(C)CN + hydrogen atom ([H])", "bond_dissociation_enthalpy_kcal_per_mol": 101.0}